Calculated positions (Å) and forces (kJ/mol/Å, ±0.9), distorted molecules. Atoms in the order of the SMILES, hydrogens last

## CC(=O)Cc1ccc(F)cc1

Energy above the relaxed shape: 173.1 kJ/mol

C1: at (-0.431, 2.213, -1.628); force (-92.0, -35.0, -49.2)
C2: at (-1.491, 1.520, -0.735); force (228.3, 52.8, -52.4)
O3: at (-2.185, 2.148, -0.007); force (-151.3, 105.8, 112.3)
C4: at (-1.493, 0.043, -0.733); force (118.4, -169.8, -195.4)
C5: at (-0.314, -0.569, 0.020); force (-350.0, 231.6, 71.6)
C6: at (-0.315, -0.316, 1.341); force (132.0, -65.9, 380.2)
C7: at (0.812, -0.824, 2.139); force (-632.7, 381.9, 291.1)
C8: at (1.695, -1.526, 1.567); force (596.5, -177.0, -110.2)
F9: at (2.838, -1.872, 2.334); force (-153.4, -6.9, -137.7)
C10: at (1.721, -1.635, 0.179); force (591.6, -483.0, 126.2)
C11: at (0.688, -1.280, -0.520); force (-87.9, 67.7, -327.7)
H12: at (0.566, 1.758, -1.427); force (-69.5, 9.4, -55.8)
H13: at (-0.852, 1.985, -2.691); force (130.2, 69.9, 147.6)
H14: at (-0.364, 3.304, -1.373); force (-33.5, -106.0, -51.3)
H15: at (-1.392, -0.305, -1.780); force (-20.5, 15.4, 27.4)
H16: at (-2.404, -0.351, -0.362); force (-85.0, -12.5, 46.7)
H17: at (-1.123, 0.145, 1.960); force (66.1, -10.3, -116.7)
H18: at (0.785, -0.606, 3.219); force (26.9, -25.4, -68.1)
H19: at (2.628, -2.325, -0.241); force (-223.3, 195.9, 73.6)
H20: at (0.681, -1.392, -1.566); force (8.7, -38.4, -112.2)

## C=C(/C=C/CC(=O)O)c1ccncc1

Energy above the relaxed shape: 122.4 kJ/mol

C1: at (1.095, 2.047, -1.822); force (115.2, 206.7, -135.5)
C2: at (0.584, 1.172, -1.014); force (-181.2, -246.9, 173.6)
C3: at (0.749, -0.296, -1.282); force (-84.9, -1.4, 108.3)
C4: at (0.039, -1.302, -0.695); force (267.8, -10.3, -241.4)
C5: at (0.333, -2.767, -1.025); force (-226.9, 255.3, 303.9)
C6: at (0.596, -3.493, 0.242); force (287.0, -207.5, 217.6)
O7: at (0.793, -3.100, 1.384); force (-108.3, 16.8, -183.2)
O8: at (0.910, -4.823, -0.048); force (-86.0, 97.9, -82.3)
C9: at (-0.262, 1.584, 0.161); force (90.5, -17.0, 31.9)
C10: at (-0.005, 1.075, 1.434); force (-168.1, 50.0, 191.1)
C11: at (-0.822, 1.515, 2.548); force (60.7, 138.6, -517.5)
N12: at (-1.748, 2.474, 2.327); force (26.1, -176.0, 475.1)
C13: at (-1.953, 2.941, 1.171); force (-258.6, 243.6, -223.7)
C14: at (-1.254, 2.551, 0.087); force (61.9, -12.9, -379.2)
H15: at (1.700, 1.764, -2.655); force (21.3, -32.8, -41.0)
H16: at (1.013, 3.117, -1.690); force (-19.7, -2.9, 21.6)
H17: at (1.523, -0.537, -1.996); force (0.5, -9.7, -16.9)
H18: at (-0.654, -1.170, 0.043); force (-169.1, 71.6, 163.1)
H19: at (1.111, -2.793, -1.664); force (253.8, -65.1, -197.4)
H20: at (-0.528, -3.198, -1.428); force (-122.4, -80.2, -99.8)
H21: at (1.182, -5.296, 0.738); force (-2.3, 28.5, 46.6)
H22: at (0.713, 0.328, 1.669); force (58.9, -46.4, -28.8)
H23: at (-0.648, 1.112, 3.471); force (5.0, -62.0, 226.2)
H24: at (-2.829, 3.679, 0.983); force (151.3, -106.6, 67.6)
H25: at (-1.512, 2.948, -0.935); force (27.4, -31.5, 120.0)

## C=CN1C[C@@H]1F

Energy above the relaxed shape: 327.0 kJ/mol

C1: at (1.482, -1.180, 0.113); force (-19.3, 111.7, -30.1)
C2: at (1.266, 0.079, -0.052); force (-468.4, -6.9, -175.8)
N3: at (-0.051, 0.586, -0.581); force (523.0, -269.1, -189.1)
C4: at (-1.340, -0.108, -0.345); force (120.5, -368.4, 49.8)
C5: at (-0.881, 0.965, 0.299); force (-410.9, 677.1, -699.9)
F6: at (-1.544, 2.406, -0.251); force (64.5, -206.2, 98.2)
H7: at (2.378, -1.451, 0.454); force (316.7, -120.4, 131.9)
H8: at (0.822, -1.886, -0.170); force (-206.8, -216.0, -80.8)
H9: at (1.851, 0.846, 0.205); force (224.7, 258.6, 80.0)
H10: at (-1.961, -0.199, -1.113); force (-237.5, 28.7, -291.0)
H11: at (-1.302, -0.937, 0.298); force (2.9, -150.6, 53.7)
H12: at (-0.858, 1.241, 1.151); force (90.8, 261.6, 1053.1)

## CC(C)(C)CO/C=C\C(F)F

Energy above the relaxed shape: 51.0 kJ/mol

C1: at (-2.303, 0.892, -1.476); force (-162.7, 23.1, -85.3)
C2: at (-1.356, 0.614, -0.375); force (181.3, 55.5, 41.3)
C3: at (-1.926, -0.306, 0.650); force (-126.9, -16.2, 27.3)
C4: at (-0.927, 1.922, 0.284); force (304.8, -40.1, -320.6)
C5: at (-0.147, -0.030, -1.010); force (65.1, -120.8, -120.7)
O6: at (0.861, -0.358, -0.047); force (-127.8, 82.4, 82.1)
C7: at (1.971, -0.918, -0.486); force (-55.9, 1.3, -280.3)
C8: at (2.915, -1.372, 0.277); force (176.5, -22.0, 290.0)
C9: at (2.872, -1.244, 1.785); force (-13.0, -103.9, -46.1)
F10: at (2.949, -2.503, 2.355); force (-17.9, 30.0, -25.4)
F11: at (3.942, -0.589, 2.298); force (-2.9, 30.4, -30.9)
H12: at (-3.251, 1.318, -1.119); force (30.5, 9.8, 14.0)
H13: at (-1.947, 1.544, -2.275); force (29.4, 5.7, 25.9)
H14: at (-2.608, -0.026, -1.952); force (-3.2, -50.0, -26.7)
H15: at (-2.814, 0.193, 1.073); force (22.6, -39.3, 5.4)
H16: at (-2.237, -1.257, 0.211); force (-6.3, 5.3, -0.6)
H17: at (-1.233, -0.524, 1.441); force (30.8, 2.2, 31.8)
H18: at (-0.177, 1.800, 1.030); force (61.2, -33.3, 53.4)
H19: at (-1.709, 2.379, 0.703); force (-305.2, 182.2, 149.5)
H20: at (-0.476, 2.616, -0.521); force (-69.2, -88.3, 116.2)
H21: at (0.304, 0.622, -1.783); force (-20.3, -12.0, 30.9)
H22: at (-0.446, -0.993, -1.519); force (15.2, 83.4, 39.2)
H23: at (2.080, -1.015, -1.583); force (-20.0, 11.1, 54.5)
H24: at (3.823, -1.795, -0.098); force (15.1, -15.0, -40.1)
H25: at (1.954, -0.789, 2.134); force (-1.0, 18.3, 15.0)

## N#CC[C@@H]1N[C@@H]1c1cccs1

Energy above the relaxed shape: 25.6 kJ/mol

N1: at (-2.101, -2.158, 1.700); force (108.1, 214.1, 8.3)
C2: at (-1.574, -1.104, 1.746); force (-125.0, -265.7, -21.5)
C3: at (-0.905, 0.176, 1.830); force (-224.9, 164.3, -28.1)
C4: at (0.538, 0.055, 1.834); force (223.9, -66.3, -9.4)
N5: at (1.314, 1.199, 1.400); force (-14.0, 43.8, -52.7)
C6: at (1.283, 0.004, 0.533); force (50.8, 28.8, 30.0)
C7: at (0.593, 0.163, -0.765); force (25.0, -130.1, -12.7)
C8: at (0.197, -0.887, -1.595); force (-24.4, 131.2, 74.1)
C9: at (-0.483, -0.393, -2.722); force (15.7, -33.9, -129.8)
C10: at (-0.459, 0.959, -2.823); force (-42.0, 104.7, 38.4)
S11: at (0.256, 1.703, -1.427); force (-24.9, -49.7, -49.3)
H12: at (-1.273, 0.839, 0.994); force (49.9, -72.8, 63.3)
H13: at (-1.275, 0.670, 2.737); force (16.6, -6.6, -2.7)
H14: at (0.964, -0.548, 2.633); force (-12.7, 0.1, -8.6)
H15: at (2.215, 1.321, 1.850); force (-24.4, -28.3, 16.5)
H16: at (2.206, -0.586, 0.511); force (-45.2, 8.4, 4.3)
H17: at (0.283, -1.931, -1.389); force (20.6, -29.5, 32.4)
H18: at (-0.885, -1.007, -3.529); force (4.3, 8.1, 39.0)
H19: at (-0.948, 1.590, -3.558); force (22.7, -20.4, 8.3)

## CC#C[C@@H]1[C@@H]2[C@H]1[C@@H]2P(C)C

Energy above the relaxed shape: 603.2 kJ/mol

C1: at (3.162, -2.379, 3.412); force (-233.3, 574.2, 33.4)
C2: at (2.223, -1.523, 2.433); force (1427.6, -1315.9, 2023.4)
C3: at (1.732, -1.080, 1.622); force (-1466.3, 1326.8, -2072.2)
C4: at (0.803, -0.225, 0.642); force (806.1, -22.4, 122.0)
C5: at (-0.574, -0.042, 0.925); force (-92.1, 290.4, 233.4)
C6: at (-0.247, -0.944, -0.040); force (369.0, -648.9, -324.0)
C7: at (-0.877, 0.197, -0.471); force (-835.4, 27.5, -261.6)
P8: at (-0.502, 1.442, -1.677); force (40.0, 246.1, 81.9)
C9: at (-1.218, 0.686, -3.076); force (1015.5, 211.0, -204.5)
C10: at (-1.902, 2.642, -1.341); force (76.1, -160.1, 45.0)
H11: at (2.889, -1.851, 4.418); force (85.7, -118.0, -135.4)
H12: at (2.766, -3.342, 3.457); force (28.9, -165.1, -20.3)
H13: at (4.194, -2.075, 3.152); force (-58.1, -110.1, 18.4)
H14: at (1.523, 0.637, 0.015); force (-233.3, -231.8, 185.0)
H15: at (-1.185, -0.311, 1.698); force (-122.1, 28.7, 202.6)
H16: at (-0.331, -2.049, -0.178); force (-18.8, 138.1, 12.4)
H17: at (-2.083, -0.197, -0.668); force (257.5, 139.9, 38.4)
H18: at (-2.085, 0.415, -3.103); force (-933.0, -355.3, 26.3)
H19: at (-1.080, 1.324, -3.930); force (-16.7, 110.3, -24.8)
H20: at (-0.429, -0.003, -3.415); force (-77.4, -87.4, 33.6)
H21: at (-1.895, 3.426, -2.023); force (47.1, 150.7, -109.2)
H22: at (-2.853, 2.189, -1.485); force (-80.0, -79.6, 5.0)
H23: at (-1.858, 3.000, -0.346); force (12.7, 50.9, 91.4)

## C#CC/N=C\C=C\c1ccc(F)cc1

Energy above the relaxed shape: 190.1 kJ/mol

C1: at (2.908, 0.140, -2.730); force (-105.9, -466.1, -578.8)
C2: at (3.087, 0.970, -1.935); force (29.2, 178.8, 259.4)
C3: at (3.286, 1.748, -0.782); force (92.6, 465.5, -27.8)
N4: at (2.196, 2.955, -0.688); force (834.0, -5.3, -197.6)
C5: at (1.144, 2.531, -0.365); force (-877.4, -231.2, 200.4)
C6: at (0.550, 1.150, -0.100); force (484.7, 171.9, -83.8)
C7: at (-0.631, 1.021, 0.360); force (-502.8, -253.2, 31.8)
C8: at (-1.388, -0.322, 0.541); force (246.9, 242.8, 21.1)
C9: at (-2.626, -0.284, 1.123); force (-205.2, 68.1, 62.0)
C10: at (-3.309, -1.427, 1.489); force (496.0, -234.8, -235.5)
C11: at (-2.626, -2.678, 1.224); force (-27.4, 97.1, 65.8)
F12: at (-3.230, -3.846, 1.523); force (-15.1, 39.0, 3.2)
C13: at (-1.326, -2.741, 0.752); force (-41.9, 171.7, -83.7)
C14: at (-0.737, -1.508, 0.356); force (80.7, -231.4, 12.5)
H15: at (2.758, -0.547, -3.635); force (32.2, 146.8, 208.7)
H16: at (3.236, 1.215, 0.131); force (16.7, -56.3, 76.4)
H17: at (4.292, 2.308, -0.912); force (-152.8, -93.8, 62.0)
H18: at (0.321, 3.267, -0.300); force (18.7, 3.2, 13.2)
H19: at (1.250, 0.344, -0.187); force (-9.6, -55.5, -19.7)
H20: at (-1.335, 1.827, 0.442); force (13.7, 71.8, 15.9)
H21: at (-3.140, 0.678, 1.288); force (47.4, -44.6, -7.4)
H22: at (-4.215, -1.495, 1.873); force (-382.8, 13.5, 163.6)
H23: at (-0.813, -3.653, 0.536); force (-1.8, -43.0, 18.2)
H24: at (0.287, -1.599, -0.050); force (-70.0, 45.1, 20.5)

## CC(=O)O[C@@H](CO)Cc1cccs1

Energy above the relaxed shape: 311.7 kJ/mol

C1: at (1.321, 0.193, 3.919); force (1.7, 0.4, -0.4)
C2: at (1.249, 0.509, 2.455); force (1.0, 5.8, 0.9)
O3: at (1.599, 1.542, 1.945); force (-1.1, -3.9, 1.1)
O4: at (0.728, -0.525, 1.762); force (0.3, -1.7, -2.4)
C5: at (0.581, -0.325, 0.338); force (-1.6, -0.2, 1.3)
C6: at (0.580, -1.713, -0.264); force (2.4, 1.0, 2.0)
O7: at (-0.510, -2.496, 0.186); force (-1.5, 0.0, -4.2)
C8: at (-0.705, 0.454, 0.077); force (11.1, 14.7, 10.9)
C9: at (-0.891, 0.761, -1.375); force (61.1, 17.8, 180.7)
C10: at (-1.638, 0.074, -2.292); force (13.9, -204.4, 691.0)
C11: at (-1.391, 0.737, -3.347); force (-901.7, -772.2, -1249.4)
C12: at (-0.728, 1.708, -3.659); force (559.6, 738.2, -23.8)
S13: at (-0.068, 2.076, -2.122); force (120.7, 105.7, 166.7)
H14: at (1.908, -0.709, 4.074); force (-0.1, -0.6, -0.2)
H15: at (0.320, 0.008, 4.300); force (-1.2, -0.5, 0.4)
H16: at (1.771, 1.028, 4.444); force (-0.2, -0.5, -0.2)
H17: at (1.441, 0.238, -0.026); force (-0.4, 0.6, 0.4)
H18: at (0.482, -1.633, -1.344); force (0.3, -1.0, -0.4)
H19: at (1.532, -2.200, -0.036); force (-0.5, 0.4, -0.7)
H20: at (-0.428, -2.577, 1.138); force (0.2, -0.2, 3.3)
H21: at (-1.547, -0.145, 0.422); force (-1.3, -0.5, -1.6)
H22: at (-0.673, 1.372, 0.662); force (0.9, -1.9, 1.5)
H23: at (-2.226, -0.793, -2.028); force (-1.8, 13.3, -49.3)
H24: at (-2.068, 0.221, -4.461); force (168.0, 128.1, 275.9)
H25: at (-0.484, 2.316, -4.513); force (-29.7, -38.2, -3.4)